Calculated positions (nm), a relaxed molecule. Atoms in no particular order

21
C9H8O4
C -0.0770 -0.0460 0.1315
C -0.0444 -0.0618 -0.1072
C 0.0652 0.1128 0.2655
H 0.1066 0.1888 0.4561
H 0.1095 0.0650 -0.1888
O 0.1498 0.1981 0.2787
H -0.1893 -0.1750 0.0011
H 0.0938 -0.1050 -0.3538
O 0.0380 0.1284 0.4915
O -0.0040 0.0642 0.3703
C 0.0246 0.0496 0.1380
C 0.0571 0.0336 -0.0997
C -0.0127 -0.0837 -0.3627
C -0.1110 -0.1011 0.0090
H 0.1696 0.1638 0.0301
O -0.1758 -0.2051 -0.2401
C -0.0855 -0.1242 -0.2372
H -0.0542 -0.1388 -0.4465
H -0.0236 0.0234 -0.3802
H -0.1285 -0.0763 0.2213
C 0.0916 0.0895 0.0226

SMILES: CC(=O)c1ccc(C(=O)OO)cc1